Computed bonds broken and formed (gas phase, 298.15 K, bond dissociation enthalpies in kJ/mol, ±2 kJ/mol)

O=S(=O)(O)CC1CC1 + OO -> OC1CC1 + O=S(=O)(O)CO: ΔH -193.3 kJ/mol
  broken: C-C in O=S(=O)(O)CC1CC1 429.5, O-O in OO 209.5
  formed: C-O in OC1CC1 429.6, C-O in O=S(=O)(O)CO 402.7

O=S(=O)(O)CC1CCC1 + O -> O=S(=O)(O)CO + C1CCC1: ΔH 71.3 kJ/mol
  broken: C-C in O=S(=O)(O)CC1CCC1 395.2, O-H in O 496.4
  formed: C-O in O=S(=O)(O)CO 402.7, C-H in C1CCC1 417.6